**Isomers, computed (isolated molecules, 298.15 K)**

C12H15ClN4O2 (±1.2 kJ/mol)

isomer	relative enthalpy (kJ/mol)
CC(=O)N[C@H]1OCN(/C=N/c2cccnc2)C[C@@H]1Cl	0.0
CC(=O)N[C@H]1OCN(/C=N/c2cccnc2)C[C@H]1Cl	1.6
CC(=O)N[C@H]1OCN(/C=N\c2cccnc2)C[C@H]1Cl	23.4
CC(=O)N[C@H]1OCN(/C=N\c2cccnc2)C[C@@H]1Cl	27.7

C9H14O (±0.8 kJ/mol)

isomer	relative enthalpy (kJ/mol)
C=C[C@H]1CCC[C@@H]1C(C)=O	0.0
C=C[C@H]1CCC[C@H]1C(C)=O	6.3

C6H12N2O5S (±3 kJ/mol)

isomer	relative enthalpy (kJ/mol)
CC(=O)NCS(=O)(=O)NCOC(C)=O	0.0
CC(=O)O[C@H](N)C(=O)NCS(C)(=O)=O	14.3
CC(=O)NCNS(=O)(=O)COC(C)=O	19.9
CC(=O)OCNC(=O)[C@H](N)S(C)(=O)=O	22.6
COC(=O)CNC(=O)[C@H](N)S(C)(=O)=O	32.3
COC(=O)CNS(=O)(=O)CNC(C)=O	36.3
CC(=O)NCOC(=O)[C@H](N)S(C)(=O)=O	37.4
COC(=O)[C@H](N)C(=O)NCS(C)(=O)=O	44.3

C14H16N4OS (±1.3 kJ/mol)

isomer	relative enthalpy (kJ/mol)
c1ccc2nc(S[C@H]3CC[C@@H]4CCO[C@@H]4N3)nnc2c1	0.0
c1ccc2nc(S[C@H]3CC[C@H]4CCO[C@@H]4N3)nnc2c1	11.0
c1ccc2nc(S[C@H]3CC[C@H]4CCO[C@H]4N3)nnc2c1	16.4
c1ccc2nc(S[C@H]3CC[C@@H]4CCO[C@H]4N3)nnc2c1	19.1